# Tautomers, calculated (gas phase, 298.15 K, ±0.3 kcal/mol)

| tautomer A | tautomer B | ΔH (A to B) (kcal/mol) | ΔG (A to B) (kcal/mol) |
| --- | --- | --- | --- |
| OC(O)=CC(F)Br | O=C(O)CC(F)Br | -22.0 | -22.2 |